**Computed conformers (isolated molecules, atoms numbered as in the SMILES, hydrogens last, ±0.4 kJ/mol)**

CP(C)c1nc(C(=O)O[C@@H]2C[C@H](NN)[C@](C)(CCO)C2)n[nH]1:

| conformer | shape | relative energy (kJ/mol) |
| --- | --- | --- |
| 1 | C1-P2-C4-N5 -64°; N5-C6-C7-O8 150°; C6-C7-O9-C10 160°; C7-O9-C10-C11 -84°; C11-C12-N13-N14 68°; hydrogen bond N13-H···N5 2.15 Å | 0.0 |
| 2 | C1-P2-C4-N5 -156°; N5-C6-C7-O8 166°; C6-C7-O9-C10 174°; C7-O9-C10-C11 -74°; C11-C12-N13-N14 71°; hydrogen bond O19-H···N5 2.00 Å | 11.0 |
| 3 | C1-P2-C4-N5 -56°; N5-C6-C7-O8 -3°; C6-C7-O9-C10 179°; C7-O9-C10-C11 -171°; C11-C12-N13-N14 151° | 11.5 |
| 4 | C1-P2-C4-N5 49°; N5-C6-C7-O8 -165°; C6-C7-O9-C10 -171°; C7-O9-C10-C11 -176°; C11-C12-N13-N14 -61° | 12.6 |
| 5 | C1-P2-C4-N5 -48°; N5-C6-C7-O8 10°; C6-C7-O9-C10 -174°; C7-O9-C10-C11 -165°; C11-C12-N13-N14 166° | 31.5 |

CP(C)c1nc(CC=O)c(/C=N/O)c(N)c1O:

| conformer | shape | relative energy (kJ/mol) |
| --- | --- | --- |
| 1 | C1-P2-C4-N5 -52°; N5-C6-C7-C8 101°; C6-C7-C8-O9 120°; C6-C10-C11-N12 -178°; C11-N12-O13-H28 179°; hydrogen bond N15-H···N12 1.98 Å | 0.0 |
| 2 | C1-P2-C4-N5 52°; N5-C6-C7-C8 -15°; C6-C7-C8-O9 125°; C6-C10-C11-N12 -179°; C11-N12-O13-H28 -180°; hydrogen bond N15-H···N12 1.99 Å | 2.3 |
| 3 | C1-P2-C4-N5 -50°; N5-C6-C7-C8 -105°; C6-C7-C8-O9 -10°; C6-C10-C11-N12 179°; C11-N12-O13-H28 -179°; hydrogen bond N15-H···N12 1.99 Å | 3.1 |
| 4 | C1-P2-C4-N5 49°; N5-C6-C7-C8 120°; C6-C7-C8-O9 164°; C6-C10-C11-N12 -30°; C11-N12-O13-H28 -176° | 22.8 |

CP(C)c1nc(CC=O)c(/C=N\O)c(N)c1O:

| conformer | shape | relative energy (kJ/mol) |
| --- | --- | --- |
| 1 | C1-P2-C4-N5 51°; N5-C6-C7-C8 104°; C6-C7-C8-O9 131°; C6-C10-C11-N12 133°; C11-N12-O13-H28 -174°; hydrogen bond N15-H···O13 2.01 Å | 0.0 |
| 2 | C1-P2-C4-N5 -50°; N5-C6-C7-C8 -111°; C6-C7-C8-O9 -7°; C6-C10-C11-N12 70°; C11-N12-O13-H28 178° | 3.9 |
| 3 | C1-P2-C4-N5 -52°; N5-C6-C7-C8 -62°; C6-C7-C8-O9 -137°; C6-C10-C11-N12 64°; C11-N12-O13-H28 180° | 6.7 |